# Calculated bonds broken and formed (isolated molecules, 298.15 K, bond dissociation enthalpies in kcal/mol, ±0.6 kcal/mol)

O=C(CBr)Nc1cccc(CO)c1 + [H][H] → CC(=O)Nc1cccc(CO)c1 + Br
Broken: C-Br in O=C(CBr)Nc1cccc(CO)c1 65.8, H-H in [H][H] 104.1
Formed: C-H in CC(=O)Nc1cccc(CO)c1 97.9, Br-H in Br 87.2
ΔH = 169.9 - 185.1 = -15.2 kcal/mol